# Isomers of C13H28N2Si (computed, gas phase, 298.15 K, ±0.011 eV)

| isomer | relative enthalpy (eV) |
| --- | --- |
| C[Si](C)(C)[C@]12CCCCCN[C@@H]1CCCN2 | 0.000 |
| C[Si](C)(C)[C@]12CCCCCN[C@H]1CCCN2 | 0.050 |